Computed bonds broken and formed (gas phase, 298.15 K, bond dissociation enthalpies in kcal/mol, machine-learned potential, ±0.5 kcal/mol)

O=CN(C[SiH3])CCC(=O)O + [H][H] -> O=CNC[SiH3] + CCC(=O)O
Broken: N-C in O=CN(C[SiH3])CCC(=O)O 88.6, H-H in [H][H] 104.1
Formed: N-H in O=CNC[SiH3] 103.3, C-H in CCC(=O)O 101.9
ΔH = 192.7 - 205.2 = -12.5 kcal/mol